A relaxed molecule: calculated positions (Å); atoms in no particular order

O1: at (2.751, -0.473, -1.405)
H2: at (1.269, 2.241, 2.951)
H3: at (0.439, -0.918, 3.050)
C4: at (-0.413, -0.237, 3.005)
H5: at (1.708, 2.336, 1.252)
C6: at (1.369, 1.660, 2.034)
H7: at (-0.461, 0.326, 3.936)
H8: at (2.123, 0.885, 2.181)
H9: at (0.229, -0.687, -3.285)
H10: at (-0.390, -1.970, -0.787)
H11: at (-0.522, 1.687, -2.530)
H12: at (-0.971, -1.910, 0.863)
P13: at (-0.272, 0.949, 1.608)
C14: at (0.611, 0.531, -1.014)
C15: at (-2.084, -0.674, -0.519)
H16: at (-2.680, 0.740, -2.119)
C17: at (-0.627, 0.917, -1.775)
H18: at (1.191, -0.716, 0.633)
H19: at (1.164, 1.439, -0.760)
C20: at (1.621, -0.293, -1.817)
C21: at (-1.830, 0.380, -1.553)
H22: at (-2.632, -0.218, 0.312)
H23: at (-2.738, -1.445, -0.930)
N24: at (1.179, -0.812, -2.988)
H25: at (1.807, -1.384, -3.522)
C26: at (0.275, -0.235, 0.281)
C27: at (-0.784, -1.299, -0.020)
H28: at (-1.331, -0.818, 2.922)

Bonds of each atom but hydrogen, with their lengths:
O1: C20 1.216
C4: H3 1.092, H7 1.089, P13 1.838, H28 1.090
C6: H2 1.090, H5 1.088, H8 1.091, P13 1.838
P13: C4 1.838, C6 1.838, C26 1.861
C14: C17 1.504, H19 1.093, C20 1.531, C26 1.542
C15: C21 1.498, H22 1.095, H23 1.091, C27 1.526
C17: H11 1.083, C14 1.504, C21 1.336
C20: O1 1.216, C14 1.531, N24 1.355
C21: C15 1.498, H16 1.083, C17 1.336
N24: H9 1.003, C20 1.355, H25 1.003
C26: P13 1.861, C14 1.542, H18 1.093, C27 1.531
C27: H10 1.093, H12 1.090, C15 1.526, C26 1.531

Double bonds: O1=C20, C17=C21

SMILES: CP(C)[C@H]1CCC=C[C@@H]1C(N)=O

Atoms in the order of the SMILES: C4, P13, C6, C26, C27, C15, C21, C17, C14, C20, N24, O1